Tautomers (calculated, gas phase, 298.15 K, ±0.018 eV):

tautomer A	tautomer B	ΔH (A to B) (eV)	ΔG (A to B) (eV)
CCNC(O)=C(N)OC	CCNC(=O)C(N)OC	-1.165	-1.170
CCNC(O)C(=N)OC	CCNC(=O)C(N)OC	-0.591	-0.618
CCN=C(O)C(N)OC	CCNC(=O)C(N)OC	-0.592	-0.630
CCNC(O)C(=N)SC	CCNC(=O)C(N)SC	-0.852	-0.855
CCNC(O)=C(N)SC	CCNC(=O)C(N)SC	-0.816	-0.810
CCN=C(O)C(N)SC	CCNC(=O)C(N)SC	-0.685	-0.706
CNC(O)C(=N)B(O)O	CNC(=O)C(N)B(O)O	-1.277	-1.291
CNC(O)=C(N)B(O)O	CNC(=O)C(N)B(O)O	-0.831	-0.839
CN=C(O)C(N)B(O)O	CNC(=O)C(N)B(O)O	-0.564	-0.574
CN=C(O)C(=N)C(O)O	CNC(=O)C(N)C(=O)O	-1.434	-1.432
CNC(O)=C(N)C(=O)O	CNC(=O)C(N)C(=O)O	-0.431	-0.429
CNC(=O)C(N)=C(O)O	CNC(=O)C(N)C(=O)O	-0.500	-0.493
CN=C(O)C(N)C(=O)O	CNC(=O)C(N)C(=O)O	-0.602	-0.615
CNC(O)C(=N)C(C)C	CNC(=O)C(N)C(C)C	-0.930	-0.957
CN=C(O)C(N)C(C)C	CNC(=O)C(N)C(C)C	-0.579	-0.597
CNC(O)=C(N)C(C)C	CNC(=O)C(N)C(C)C	-1.105	-1.121
CNC(O)C(=N)C(F)F	CNC(=O)C(N)C(F)F	-1.146	-1.173
CN=C(O)C(N)C(F)F	CNC(=O)C(N)C(F)F	-0.591	-0.604
CNC(O)C(N)=C(F)F	CNC(=O)C(N)C(F)F	-1.579	-1.600
CNC(O)=C(N)C(F)F	CNC(=O)C(N)C(F)F	-1.006	-1.010
CNC(=O)C(=N)C(N)O	CNC(=O)C(N)C(N)=O	-0.991	-0.990
CNC(=O)C(N)C(=N)O	CNC(=O)C(N)C(N)=O	-0.534	-0.550
CNC(=O)C(N)=C(N)O	CNC(=O)C(N)C(N)=O	-0.517	-0.529
CN=C(O)C(N)C(=N)O	CNC(=O)C(N)C(N)=O	-1.048	-1.079
CNC(O)C(=N)C1CO1	CNC(=O)C(N)C1CO1	-0.920	-0.943
CN=C(O)C(N)C1CO1	CNC(=O)C(N)C1CO1	-0.573	-0.589
CNC(O)=C(N)C1CO1	CNC(=O)C(N)C1CO1	-0.971	-0.992
CNC(O)C(N)=C1CO1	CNC(=O)C(N)C1CO1	-1.573	-1.574